Conformers, computed (gas phase, atoms numbered as in the SMILES, hydrogens last, ±0.1 kcal/mol)

OCC/C=C/[C@@H]1C[C@@H]1Oc1ccccc1:

conformer,shape,ΔE (kcal/mol)
1,H16-O1-C2-C3 59°; O1-C2-C3-C4 -68°; C2-C3-C4-C5 104°; C4-C5-C6-C7 -154°; C7-C8-O9-C10 -150°,0.00
2,H16-O1-C2-C3 53°; O1-C2-C3-C4 -62°; C2-C3-C4-C5 91°; C4-C5-C6-C7 177°; C7-C8-O9-C10 84°,1.95
3,H16-O1-C2-C3 58°; O1-C2-C3-C4 -68°; C2-C3-C4-C5 -17°; C4-C5-C6-C7 -15°; C7-C8-O9-C10 -146°,2.62
4,H16-O1-C2-C3 174°; O1-C2-C3-C4 176°; C2-C3-C4-C5 96°; C4-C5-C6-C7 -160°; C7-C8-O9-C10 -147°,2.63

OCC/C=C/[C@@H]1C[C@H]1Oc1ccccc1:

conformer,shape,ΔE (kcal/mol)
1,H16-O1-C2-C3 -49°; O1-C2-C3-C4 64°; C2-C3-C4-C5 -108°; C4-C5-C6-C7 -12°; C7-C8-O9-C10 151°,0.00
2,H16-O1-C2-C3 -60°; O1-C2-C3-C4 -59°; C2-C3-C4-C5 116°; C4-C5-C6-C7 -159°; C7-C8-O9-C10 149°,0.44
3,H16-O1-C2-C3 179°; O1-C2-C3-C4 177°; C2-C3-C4-C5 114°; C4-C5-C6-C7 -152°; C7-C8-O9-C10 150°,0.47
4,H16-O1-C2-C3 50°; O1-C2-C3-C4 -64°; C2-C3-C4-C5 107°; C4-C5-C6-C7 -18°; C7-C8-O9-C10 -83°,0.51
5,H16-O1-C2-C3 46°; O1-C2-C3-C4 -63°; C2-C3-C4-C5 108°; C4-C5-C6-C7 99°; C7-C8-O9-C10 -80°,1.17

OCC/C=C\[C@@H]1C[C@H]1Oc1ccccc1:

conformer,shape,ΔE (kcal/mol)
1,H16-O1-C2-C3 -66°; O1-C2-C3-C4 175°; C2-C3-C4-C5 -120°; C4-C5-C6-C7 -172°; C7-C8-O9-C10 145°,0.00
2,H16-O1-C2-C3 -174°; O1-C2-C3-C4 63°; C2-C3-C4-C5 122°; C4-C5-C6-C7 -164°; C7-C8-O9-C10 146°,1.25
3,H16-O1-C2-C3 -61°; O1-C2-C3-C4 -62°; C2-C3-C4-C5 119°; C4-C5-C6-C7 -163°; C7-C8-O9-C10 146°,1.80
4,H16-O1-C2-C3 -67°; O1-C2-C3-C4 -65°; C2-C3-C4-C5 105°; C4-C5-C6-C7 -163°; C7-C8-O9-C10 146°,1.83
5,H16-O1-C2-C3 64°; O1-C2-C3-C4 176°; C2-C3-C4-C5 93°; C4-C5-C6-C7 135°; C7-C8-O9-C10 151°,2.84